Computed conformers (gas phase, atoms numbered as in the SMILES, hydrogens last, ±0.1 kcal/mol)

COC(=O)N(C(C)=O)[C@@H]1C[C@@H]2CCN[C@H](/N=N/c3cnn[nH]3)[C@H]21:

| conformer | shape | ΔE (kcal/mol) |
| --- | --- | --- |
| 1 | C1-O2-C3-O4 3°; O2-C3-N5-C6 -179°; C3-N5-C6-C7 23°; C3-N5-C9-C10 -145°; N14-C15-N16-N17 144°; C10 on C11 equatorial; N16 on C15 equatorial; C9 on C23 equatorial | 0.00 |
| 2 | C1-O2-C3-O4 6°; O2-C3-N5-C6 34°; C3-N5-C6-C7 7°; C3-N5-C9-C10 39°; N14-C15-N16-N17 157°; C10 on C11 equatorial; N16 on C15 equatorial; C9 on C23 equatorial | 0.16 |
| 3 | C1-O2-C3-O4 3°; O2-C3-N5-C6 -155°; C3-N5-C6-C7 7°; C3-N5-C9-C10 39°; N14-C15-N16-N17 167°; C10 on C11 equatorial; N16 on C15 equatorial; C9 on C23 equatorial; hydrogen bond N22-H···O8 2.30 Å | 0.37 |
| 4 | C1-O2-C3-O4 -4°; O2-C3-N5-C6 -16°; C3-N5-C6-C7 -21°; C3-N5-C9-C10 -117°; N14-C15-N16-N17 -25°; C10 on C11 equatorial; N16 on C15 equatorial; C9 on C23 equatorial | 0.86 |
| 5 | C1-O2-C3-O4 -4°; O2-C3-N5-C6 -34°; C3-N5-C6-C7 -10°; C3-N5-C9-C10 76°; N14-C15-N16-N17 -26°; C10 on C11 equatorial; N16 on C15 equatorial; C9 on C23 equatorial | 1.18 |

COC(=O)N(C(C)=O)[C@@H]1C[C@H]2CCN[C@@H](/N=N/c3cnn[nH]3)[C@@H]21:

| conformer | shape | ΔE (kcal/mol) |
| --- | --- | --- |
| 1 | C1-O2-C3-O4 6°; O2-C3-N5-C6 32°; C3-N5-C6-C7 14°; C3-N5-C9-C10 5°; N14-C15-N16-N17 23°; C10 on C11 equatorial; N16 on C15 equatorial; C9 on C23 equatorial; hydrogen bond N22-H···O8 2.00 Å | 0.00 |
| 2 | C1-O2-C3-O4 1°; O2-C3-N5-C6 15°; C3-N5-C6-C7 31°; C3-N5-C9-C10 -176°; N14-C15-N16-N17 21°; C10 on C11 equatorial; N16 on C15 equatorial; C9 on C23 equatorial; hydrogen bond N22-H···O4 1.97 Å | 0.30 |
| 3 | C1-O2-C3-O4 -6°; O2-C3-N5-C6 -39°; C3-N5-C6-C7 -11°; C3-N5-C9-C10 10°; N14-C15-N16-N17 -125°; C10 on C11 equatorial; N16 on C15 equatorial; C9 on C23 equatorial | 2.58 |
| 4 | C1-O2-C3-O4 1°; O2-C3-N5-C6 12°; C3-N5-C6-C7 31°; C3-N5-C9-C10 178°; N14-C15-N16-N17 -120° | 4.05 |
| 5 | C1-O2-C3-O4 4°; O2-C3-N5-C6 -155°; C3-N5-C6-C7 13°; C3-N5-C9-C10 -5°; N14-C15-N16-N17 -3° | 4.16 |